**Calculated geometry and vibrations of FC(F)(F)c1ccc(Cc2ccccc2)cc1, C14H11F3 (isolated molecules, Å, at the energy minimum)**

28
FC(F)(F)c1ccc(Cc2ccccc2)cc1
H -1.7505 1.2512 1.3794
C -1.4241 0.9787 0.3741
F 0.5810 -5.0150 1.6465
C 1.6774 3.1579 0.1308
H 2.5795 3.3390 0.6980
C 1.4502 3.8495 -1.0564
H -1.7224 -0.8869 2.3284
C -0.6423 2.6840 -1.3152
H -2.3120 1.0094 -0.2611
H 2.1739 4.5682 -1.4131
C -0.1484 -0.9408 -0.6636
F 1.6774 -4.6374 -0.1703
F -0.3722 -5.2780 -0.2635
H 0.0823 -0.2991 -1.5035
H 0.8863 -2.6324 -1.4822
C 0.0309 -3.0705 0.4369
H -1.5476 2.5014 -1.8802
H 0.9311 1.6945 1.5088
C -0.8921 -0.4354 0.4045
H -0.9073 -3.2175 2.3586
C -0.4256 1.9894 -0.1286
C 0.2889 3.6102 -1.7790
C 0.4829 -4.4986 0.4172
C -1.1562 -1.2682 1.4888
C 0.3090 -2.2498 -0.6529
C -0.7011 -2.5820 1.5101
H 0.1040 4.1428 -2.7013
C 0.7468 2.2353 0.5889

Harmonic vibrations (cm^-1): 6, 11, 24, 44, 93, 157, 203, 227, 268, 329, 348, 394, 408, 410, 415, 480, 499, 582, 588, 601, 628, 641, 648, 711, 737, 746, 780, 820, 843, 857, 857, 860, 925, 945, 979, 988, 994, 1006, 1019, 1038, 1050, 1091, 1100, 1128, 1172, 1175, 1198, 1200, 1206, 1208, 1223, 1233, 1303, 1337, 1341, 1359, 1361, 1368, 1448, 1481, 1490, 1534, 1559, 1628, 1634, 1654, 1668, 3036, 3079, 3170, 3171, 3180, 3184, 3187, 3196, 3208, 3209, 3213
Zero-point energy: 562.8 kJ/mol
Entropy at 298.15 K (vibrations below 60 cm^-1 counted as 60): 497.2 J/(mol K)
Rotational constants (GHz): 1.260, 0.190, 0.183